# Computed reaction thermochemistry (gas phase, 298.15 K, from a machine-learned potential, ±3 kJ/mol)

| reaction | type | reaction enthalpy (kJ/mol) | Gibbs energy of reaction (kJ/mol) |
| --- | --- | --- | --- |
| CCC1CCCC(C=O)C1 + CO ⇌ CCC1CCCC(C(O)OC)C1 | addition of methanol to the carbonyl group | -49.4 | 4.3 |
| CCC1CCCC(C=O)C1 + C ⇌ CC + CC1CCCC(C=O)C1 | exchange of groups with methane | 8.9 | 5.8 |
| CCC1CCCC(C=O)C1 + O ⇌ CCC1CCCC(C(O)O)C1 | hydration of the carbonyl group | -29.5 | 18.9 |
| CCC1CCCC(C=O)C1 + C#N ⇌ CCC1CCCC(C(O)C#N)C1 | addition of hydrogen cyanide to the carbonyl group | -58.2 | -11.0 |
| CCC1CCCC(C=O)C1 + CN ⇌ CCC1CCCC(C=NC)C1 + O | imine formation with methylamine | -20.0 | -14.6 |
| CCC1CCCC(C=O)C1 + OO ⇌ CCC1CCCC(C(=O)O)C1 + O | oxidation of the C(=O)-H group with hydrogen peroxide | -370.3 | -364.0 |
| CCC1CCCC(C=O)C1 + ClCl ⇌ CCC1CC(Cl)CC(C=O)C1 + Cl | chlorination of a saturated carbon | -134.5 | -131.6 |
| CCC1CCCC(C=O)C1 + NO ⇌ CCC1CCCC(C=NO)C1 + O | oxime formation | -54.3 | -48.7 |